**Computed heats of reaction (gas phase, 298.15 K, ±0.5 kcal/mol)**

reaction: heat of reaction (kcal/mol)
C=C(C)CC#N + water (O) → CC(CO)CC#N: -8.5
C=C(C)CC#N + hydrogen bromide (Br) → CC(CBr)CC#N: -16.1
C=C(C)CC#N + chlorine (ClCl) → C=C(C)C(Cl)C#N + hydrogen chloride (Cl): -23.2
C=C(C)CC#N + hydrogen bromide (Br) → CC(C)(Br)CC#N: -18.8
C=C(C)CC#N + 1,3-butadiene (C=CC=C) → CC1(CC#N)CC=CCC1: -40.6
C=C(C)CC#N + hydrogen chloride (Cl) → CC(C)(Cl)CC#N: -17.4
C=C(C)CC#N + hydrogen chloride (Cl) → CC(CCl)CC#N: -14.0
C=C(C)CC#N + chlorine (ClCl) → C=C(CCl)CC#N + hydrogen chloride (Cl): -26.8
C=C(C)CC(C)=O + chlorine (ClCl) → C=C(C)C(Cl)C(C)=O + hydrogen chloride (Cl): -27.5
C=C(C)CC(C)=O + chlorine (ClCl) → C=C(CCl)CC(C)=O + hydrogen chloride (Cl): -28.2
C=C(C)CC(C)=O + hydrogen chloride (Cl) → CC(=O)CC(C)CCl: -14.5
C=C(C)CC(C)=O + hydrogen ([H][H]) → C=C(C)CC(C)O: -15.3
C=C(C)CC(C)=O + hydrogen bromide (Br) → CC(=O)CC(C)(C)Br: -18.7
C=C(C)CC(C)=O + hydrogen chloride (Cl) → CC(=O)CC(C)(C)Cl: -17.2
C=C(C)CC(C)=O + methanol (CO) → C=C(C)CC(C)(O)OC: -10.1
C=C(C)CC(C)=O + hydrogen cyanide (C#N) → C=C(C)CC(C)(O)C#N: -10.1